## Electron affinities of radicals (calculated, isolated molecules, 298.15 K, ±0.02 eV)

radical	anion	electron affinity (eV)
CS(=O)(=O)c1cscc1C[NH]	CS(=O)(=O)c1cscc1C[NH-]	1.649
[CH2]S(=O)(=O)c1ccsc1	[CH2-]S(=O)(=O)c1ccsc1	2.410
[CH2]S(=O)(=O)c1cscc1-c1ccccc1	[CH2-]S(=O)(=O)c1cscc1-c1ccccc1	2.498
[CH2]S(=O)(=O)c1cscc1Br	[CH2-]S(=O)(=O)c1cscc1Br	2.576
[CH2]S(=O)(=O)c1cscc1CN	[CH2-]S(=O)(=O)c1cscc1CN	2.585
[CH2]S(=O)(=O)c1cscc1C(F)(F)F	[CH2-]S(=O)(=O)c1cscc1C(F)(F)F	2.624
[CH2]S(=O)(=O)c1cscc1C#N	[CH2-]S(=O)(=O)c1cscc1C#N	2.757
[CH2]S(=O)(=O)c1cscc1C(=O)O	[CH2-]S(=O)(=O)c1cscc1C(=O)O	3.075
CS(=O)(=O)c1cscc1C([O])=O	CS(=O)(=O)c1cscc1C(=O)[O-]	4.182